Calculated hydration of the carbonyl group with O by substituent (gas phase, 298.15 K, ±0.6 kcal/mol):

substituent                molecule                        product                           reaction enthalpy (kcal/mol)
methoxycarbonyl            COC(=O)CC(=O)CC(C)C             COC(=O)CC(O)(O)CC(C)C             -7.1
amino                      CC(C)CC(=O)CN                   CC(C)CC(O)(O)CN                   -6.6
methylsulfonyl             CC(C)CC(=O)CS(C)(=O)=O          CC(C)CC(O)(O)CS(C)(=O)=O          -6.6
carboxy                    CC(C)CC(=O)CC(=O)O              CC(C)CC(O)(O)CC(=O)O              -6.5
mercapto                   CC(C)CC(=O)CS                   CC(C)CC(O)(O)CS                   -6.2
dimethylamino              CC(C)CC(=O)CN(C)C               CC(C)CC(O)(O)CN(C)C               -6.2
chloro                     CC(C)CC(=O)CCl                  CC(C)CC(O)(O)CCl                  -5.9
methoxy                    COCC(=O)CC(C)C                  COCC(O)(O)CC(C)C                  -5.9
bromo                      CC(C)CC(=O)CBr                  CC(C)CC(O)(O)CBr                  -5.8
ethynyl                    C#CCC(=O)CC(C)C                 C#CCC(O)(O)CC(C)C                 -5.1
vinyl                      C=CCC(=O)CC(C)C                 C=CCC(O)(O)CC(C)C                 -5.0
methylthio                 CSCC(=O)CC(C)C                  CSCC(O)(O)CC(C)C                  -4.6
cyclopropyl                CC(C)CC(=O)CC1CC1               CC(C)CC(O)(O)CC1CC1               -4.5
4-(trifluoromethyl)phenyl  CC(C)CC(=O)Cc1ccc(C(F)(F)F)cc1  CC(C)CC(O)(O)Cc1ccc(C(F)(F)F)cc1  -4.4
trifluoromethyl            CC(C)CC(=O)CC(F)(F)F            CC(C)CC(O)(O)CC(F)(F)F            -4.2
phenyl                     CC(C)CC(=O)Cc1ccccc1            CC(C)CC(O)(O)Cc1ccccc1            -4.1
H                          CC(=O)CC(C)C                    CC(C)CC(C)(O)O                    -3.4
methyl                     CCC(=O)CC(C)C                   CCC(O)(O)CC(C)C                   -3.1
benzyl                     CC(C)CC(=O)CCc1ccccc1           CC(C)CC(O)(O)CCc1ccccc1           -2.9
isopropyl                  CC(C)CC(=O)CC(C)C               CC(C)CC(O)(O)CC(C)C               -1.0